# Conformers of CCC/C=C/CCc1ccccc1, computed (isolated molecules, atoms numbered as in the SMILES, hydrogens last, ±0.4 kJ/mol)

conformer: shape | energy above the lowest (kJ/mol)
1: C1-C2-C3-C4 -63°; C2-C3-C4-C5 122°; C4-C5-C6-C7 122°; C5-C6-C7-C8 -59°; C6-C7-C8-C9 111° | 0.0
2: C1-C2-C3-C4 180°; C2-C3-C4-C5 118°; C4-C5-C6-C7 111°; C5-C6-C7-C8 -64°; C6-C7-C8-C9 97° | 1.8
3: C1-C2-C3-C4 -66°; C2-C3-C4-C5 114°; C4-C5-C6-C7 113°; C5-C6-C7-C8 62°; C6-C7-C8-C9 76° | 2.6
4: C1-C2-C3-C4 178°; C2-C3-C4-C5 117°; C4-C5-C6-C7 118°; C5-C6-C7-C8 179°; C6-C7-C8-C9 92° | 3.7
5: C1-C2-C3-C4 179°; C2-C3-C4-C5 118°; C4-C5-C6-C7 -117°; C5-C6-C7-C8 -179°; C6-C7-C8-C9 86° | 3.8